**Bond lengths and angles of O=CCCC=O, computed (gas phase, atoms numbered as in the SMILES, hydrogens last)**

bond: length (Å)
- O1=C2: 1.207
- C2-C3: 1.504
- C3-C4: 1.513
- C4-C5: 1.505
- C5=O6: 1.207
- C2-H7: 1.103
- C3-H8: 1.091
- C3-H9: 1.093
- C4-H10: 1.093
- C4-H11: 1.091
- C5-H12: 1.103

angle: value (degrees)
- O1-C2-C3: 123.8
- C2-C3-C4: 112.2
- C3-C4-C5: 112.2
- C4-C5-O6: 123.8